## Geometry, computed (gas phase, Å, at the energy minimum)

35
C12H21NO
N 0.150 -0.147 1.142
C -1.041 -2.016 -0.924
H -0.458 1.240 2.528
H -0.030 2.241 -0.320
C 2.906 -0.594 0.500
H -2.581 2.212 1.353
H -3.514 0.882 -0.560
H 1.484 -2.117 -1.216
H -2.458 -0.027 0.475
H 0.029 -0.676 -2.233
C 0.080 1.238 1.577
H 3.884 -0.725 0.037
C -2.471 0.782 -0.255
H 1.831 -2.009 1.792
H 1.094 1.578 1.808
H -2.004 -1.974 -0.414
C 2.213 -1.965 0.777
H -2.279 -0.028 -2.238
H 3.061 -0.061 1.436
H -1.160 -2.615 -1.831
C -2.051 2.098 0.404
H 2.248 0.098 -1.480
C 0.613 -0.450 -0.206
C -0.491 -0.597 -1.275
H -0.683 -0.666 1.364
H -1.227 1.321 -1.933
H 2.877 -2.809 0.606
C -0.555 2.260 0.638
O -0.106 -2.655 -0.037
C 1.960 0.221 -0.435
C 1.077 -1.907 -0.214
H -2.384 2.919 -0.236
C -1.625 0.410 -1.479
H -0.373 3.252 1.060
H 1.986 1.286 -0.212

Structure: C1CCN[C@@]23CCC[C@H]2OC[C@H]3CC1